Calculated conformers (gas phase, atoms numbered as in the SMILES, hydrogens last, machine-learned potential, ±0.4 kJ/mol):

C/N=C(/Cc1ccccc1)C(C)(C)C

conformer	shape	ΔE (kJ/mol)
1	N2-C3-C4-C5 -102°; C3-C4-C5-C6 -131°; N2-C3-C11-C12 -168°	0.0
2	N2-C3-C4-C5 -101°; C3-C4-C5-C6 -127°; N2-C3-C11-C12 -166°	0.1
3	N2-C3-C4-C5 1°; C3-C4-C5-C6 -93°; N2-C3-C11-C12 -76°	9.2

C/N=C(\Cc1ccccc1)C(C)(C)C

conformer	shape	ΔE (kJ/mol)
1	N2-C3-C4-C5 -87°; C3-C4-C5-C6 -156°; N2-C3-C11-C12 133°	0.0
2	N2-C3-C4-C5 -68°; C3-C4-C5-C6 168°; N2-C3-C11-C12 124°	0.7
3	N2-C3-C4-C5 -103°; C3-C4-C5-C6 -141°; N2-C3-C11-C12 -168°	5.4
4	N2-C3-C4-C5 104°; C3-C4-C5-C6 133°; N2-C3-C11-C12 22°	5.7

C/N=C(/Cc1ccccc1)C[C@H]1CO1

conformer	shape	ΔE (kJ/mol)
1	N2-C3-C4-C5 -118°; C3-C4-C5-C6 -117°; N2-C3-C11-C12 72°; C3-C11-C12-C13 98°	0.0
2	N2-C3-C4-C5 112°; C3-C4-C5-C6 -65°; N2-C3-C11-C12 92°; C3-C11-C12-C13 -22°	2.8
3	N2-C3-C4-C5 -115°; C3-C4-C5-C6 -109°; N2-C3-C11-C12 -101°; C3-C11-C12-C13 -145°	3.1
4	N2-C3-C4-C5 -115°; C3-C4-C5-C6 69°; N2-C3-C11-C12 81°; C3-C11-C12-C13 -150°	4.0
5	N2-C3-C4-C5 110°; C3-C4-C5-C6 -63°; N2-C3-C11-C12 95°; C3-C11-C12-C13 96°	5.7

C/N=C(\Cc1ccccc1)C[S@](C)=O

conformer	shape	ΔE (kJ/mol)
1	N2-C3-C4-C5 -128°; C3-C4-C5-C6 -106°; N2-C3-C11-S12 -104°; C3-C11-S12-C13 58°	0.0
2	N2-C3-C4-C5 -123°; C3-C4-C5-C6 -106°; N2-C3-C11-S12 -106°; C3-C11-S12-C13 53°	0.7
3	N2-C3-C4-C5 123°; C3-C4-C5-C6 -73°; N2-C3-C11-S12 103°; C3-C11-S12-C13 178°	4.0
4	N2-C3-C4-C5 -65°; C3-C4-C5-C6 -38°; N2-C3-C11-S12 -100°; C3-C11-S12-C13 67°	7.1
5	N2-C3-C4-C5 48°; C3-C4-C5-C6 58°; N2-C3-C11-S12 -100°; C3-C11-S12-C13 63°	7.2

C/N=C(/Cc1ccccc1)[S@](C)=O

conformer	shape	ΔE (kJ/mol)
1	N2-C3-C4-C5 101°; C3-C4-C5-C6 -71°; N2-C3-S11-C12 -83°	0.0
2	N2-C3-C4-C5 -85°; C3-C4-C5-C6 -97°; N2-C3-S11-C12 -80°	6.2

C/N=C(/Cc1ccccc1)[N+](=O)[O-]

conformer	shape	ΔE (kJ/mol)
1	N2-C3-C4-C5 121°; C3-C4-C5-C6 -79°; N2-C3-N11-O12 -55°	0.0
2	N2-C3-C4-C5 0°; C3-C4-C5-C6 -92°; N2-C3-N11-O12 -88°	9.2